# Conformers, calculated (gas phase, atoms numbered as in the SMILES, hydrogens last, from a machine-learned potential, ±0.4 kJ/mol)

## N[C@@H](C(=O)NCc1cccs1)C(F)(F)F

conformer,shape,ΔE (kJ/mol)
1,H16-N1-C2-C3 -73°; N1-C2-C3-O4 156°; C2-C3-N5-C6 176°; C3-N5-C6-C7 -84°; N5-C6-C7-C8 83°,0.0
2,H16-N1-C2-C3 166°; N1-C2-C3-O4 166°; C2-C3-N5-C6 -171°; C3-N5-C6-C7 81°; N5-C6-C7-C8 -84°,0.0
3,H16-N1-C2-C3 -72°; N1-C2-C3-O4 151°; C2-C3-N5-C6 175°; C3-N5-C6-C7 -93°; N5-C6-C7-C8 -114°,0.2
4,H16-N1-C2-C3 -76°; N1-C2-C3-O4 163°; C2-C3-N5-C6 -176°; C3-N5-C6-C7 162°; N5-C6-C7-C8 117°,2.7
5,H16-N1-C2-C3 167°; N1-C2-C3-O4 166°; C2-C3-N5-C6 -179°; C3-N5-C6-C7 -173°; N5-C6-C7-C8 96°,3.7

## N[C@@H](C(=O)O)C(=O)NCO

conformer,shape,ΔE (kJ/mol)
1,H11-N1-C2-C3 -126°; N1-C2-C3-O4 -178°; C2-C3-O5-H14 1°; N1-C2-C6-O7 9°; C2-C6-N8-C9 177°; hydrogen bond N1-H···O7 2.08 Å; hydrogen bond O5-H···N1 1.86 Å; hydrogen bond N8-H···O4 2.05 Å,0.0
2,H11-N1-C2-C3 -130°; N1-C2-C3-O4 -175°; C2-C3-O5-H14 -1°; N1-C2-C6-O7 13°; C2-C6-N8-C9 -179°; hydrogen bond N1-H···O7 2.08 Å; hydrogen bond O5-H···N1 1.87 Å; hydrogen bond N8-H···O4 2.10 Å,1.2
3,H11-N1-C2-C3 -107°; N1-C2-C3-O4 176°; C2-C3-O5-H14 1°; N1-C2-C6-O7 -20°; C2-C6-N8-C9 10°; hydrogen bond N1-H···O7 2.08 Å; hydrogen bond O5-H···N1 1.83 Å; hydrogen bond O10-H···O4 1.91 Å,9.4
4,H11-N1-C2-C3 81°; N1-C2-C3-O4 33°; C2-C3-O5-H14 -176°; N1-C2-C6-O7 -166°; C2-C6-N8-C9 175°,17.3

18
N[C@@H](C(=O)O)C(=O)NCO conformer 1, 0.0 kJ/mol
N 1.3235 -1.1461 -1.6057
C 0.7360 -1.0299 -0.2836
C 1.7803 -0.5451 0.7333
O 1.5287 -0.4097 1.9044
O 2.9667 -0.3047 0.2031
C -0.4706 -0.0797 -0.3203
O -0.8994 0.3277 -1.3917
N -1.0172 0.2349 0.8648
C -2.1140 1.1807 0.8881
O -1.7473 2.4604 0.4537
H 0.7573 -0.5979 -2.2473
H 1.3194 -2.1017 -1.9289
H 0.3755 -1.9856 0.1002
H 2.8514 -0.5045 -0.7533
H -0.4549 0.0664 1.6881
H -2.9142 0.7754 0.2697
H -2.4529 1.2729 1.9144
H -1.5683 2.3864 -0.4890

18
N[C@@H](C(=O)O)C(=O)NCO conformer 2, 1.2 kJ/mol
N -0.2410 1.4661 1.8493
C 0.5447 0.6580 0.9353
C 1.1126 -0.5747 1.6485
O 1.8676 -1.3427 1.1075
O 0.6950 -0.7085 2.8962
C -0.3195 0.2426 -0.2657
O -1.3991 0.7862 -0.4645
N 0.1910 -0.6933 -1.0737
C -0.5643 -1.1039 -2.2402
O -0.6965 -0.0771 -3.1805
H -1.1357 1.6579 1.4076
H 0.2079 2.3487 2.0415
H 1.4057 1.1903 0.5267
H 0.1103 0.0685 3.0419
H 1.0647 -1.1281 -0.8186
H -1.5431 -1.4546 -1.9115
H -0.0232 -1.9147 -2.7163
H -1.2771 0.5793 -2.7835

18
N[C@@H](C(=O)O)C(=O)NCO conformer 3, 9.4 kJ/mol
N -2.0980 -0.1300 -1.0590
C -0.8036 0.1820 -0.4739
C -1.0132 0.9468 0.8472
O -0.1067 1.2731 1.5731
O -2.2759 1.2303 1.0968
C -0.0174 -1.1116 -0.2059
O -0.6371 -2.1600 -0.1336
N 1.3270 -1.0569 -0.0927
C 2.1888 0.1046 0.0102
O 2.5301 0.4231 1.3204
H -2.2557 -1.1275 -0.9383
H -2.1168 0.0765 -2.0461
H -0.2379 0.8481 -1.1227
H -2.7675 0.8445 0.3344
H 1.7338 -1.9418 0.1710
H 1.7038 0.9378 -0.4969
H 3.1163 -0.1261 -0.5070
H 1.7299 0.7871 1.7229

18
N[C@@H](C(=O)O)C(=O)NCO conformer 4, 17.3 kJ/mol
N 0.6289 -0.3972 -1.8884
C 0.6351 -0.8742 -0.5178
C 2.0308 -0.9329 0.0814
O 2.9025 -0.1550 -0.2058
O 2.1825 -1.9452 0.9403
C -0.2234 0.0110 0.3955
O -0.1543 -0.0682 1.6127
N -1.0627 0.8421 -0.2455
C -1.9909 1.6284 0.5350
O -2.9223 0.8404 1.2237
H 0.8684 -1.1486 -2.5198
H 1.3481 0.3109 -1.9888
H 0.1924 -1.8687 -0.4704
H 3.0704 -1.8660 1.3132
H -1.1246 0.7542 -1.2466
H -2.5459 2.2689 -0.1425
H -1.4133 2.2374 1.2303
H -2.4217 0.3628 1.8934

## N[C@@H](C=O)C(=O)NCC=O

conformer,shape,ΔE (kJ/mol)
1,H11-N1-C2-C3 10°; N1-C2-C3-O4 -8°; N1-C2-C5-O6 176°; C2-C5-N7-C8 -180°; C5-N7-C8-C9 -173°; hydrogen bond N1-H···O4 2.16 Å,0.0
2,H11-N1-C2-C3 14°; N1-C2-C3-O4 -9°; N1-C2-C5-O6 172°; C2-C5-N7-C8 170°; C5-N7-C8-C9 -91°; hydrogen bond N1-H···O4 2.17 Å; hydrogen bond N7-H···N1 2.14 Å,2.2
3,H11-N1-C2-C3 14°; N1-C2-C3-O4 -11°; N1-C2-C5-O6 176°; C2-C5-N7-C8 -167°; C5-N7-C8-C9 75°; hydrogen bond N1-H···O4 2.15 Å; hydrogen bond N7-H···N1 2.17 Å,3.3
4,H11-N1-C2-C3 11°; N1-C2-C3-O4 -11°; N1-C2-C5-O6 176°; C2-C5-N7-C8 -171°; C5-N7-C8-C9 109°; hydrogen bond N1-H···O4 2.15 Å; hydrogen bond N7-H···N1 2.16 Å,4.0
5,H11-N1-C2-C3 10°; N1-C2-C3-O4 -8°; N1-C2-C5-O6 175°; C2-C5-N7-C8 -178°; C5-N7-C8-C9 -76°; hydrogen bond N1-H···O4 2.15 Å; hydrogen bond N7-H···N1 2.17 Å,6.4

18
N[C@@H](C=O)C(=O)NCC=O conformer 1, 0.0 kJ/mol
N 0.4186 0.0568 -2.0543
C 1.2313 -0.5511 -1.0268
C 2.5385 0.2007 -0.8420
O 2.8845 1.0823 -1.5879
C 0.5625 -0.6089 0.3491
O 1.1118 -1.1707 1.2846
N -0.6226 0.0134 0.4291
C -1.3581 0.0415 1.6571
C -2.7138 0.6504 1.4486
O -3.1059 1.0564 0.3828
H 0.9718 0.7530 -2.5414
H 0.0977 -0.6216 -2.7273
H 1.5148 -1.5873 -1.2394
H 3.1378 -0.1092 0.0245
H -1.0043 0.4367 -0.4051
H -1.4827 -0.9652 2.0667
H -0.8375 0.6141 2.4314
H -3.3444 0.7088 2.3501

18
N[C@@H](C=O)C(=O)NCC=O conformer 2, 2.2 kJ/mol
N -1.6449 -1.2044 0.5242
C -0.2331 -1.3638 0.7857
C 0.2857 -2.6660 0.2040
O -0.4482 -3.5051 -0.2551
C 0.6385 -0.2447 0.2089
O 1.8237 -0.1765 0.4856
N -0.0071 0.5802 -0.6402
C 0.6197 1.7848 -1.0941
C 0.3200 2.9776 -0.2140
O -0.3956 2.9357 0.7533
H -2.0258 -2.0909 0.2132
H -2.1445 -0.9067 1.3476
H 0.0253 -1.3892 1.8494
H 1.3779 -2.7840 0.2244
H -1.0111 0.4756 -0.6492
H 1.7003 1.6333 -1.1035
H 0.3130 2.0255 -2.1142
H 0.8062 3.9185 -0.5260

18
N[C@@H](C=O)C(=O)NCC=O conformer 3, 3.3 kJ/mol
N -0.3704 1.4299 -1.6720
C 0.1338 0.0758 -1.6257
C 1.6536 0.0661 -1.6974
O 2.2856 1.0516 -1.9826
C -0.2512 -0.6928 -0.3632
O 0.0431 -1.8691 -0.2366
N -0.9128 0.0337 0.5606
C -1.0776 -0.4953 1.8810
C 0.1889 -0.4278 2.7089
O 1.2173 0.0617 2.3217
H 0.3805 2.0444 -1.9676
H -1.1339 1.5214 -2.3239
H -0.2011 -0.5561 -2.4554
H 2.1280 -0.8978 -1.4719
H -0.9491 1.0253 0.3781
H -1.8680 0.0390 2.4097
H -1.3737 -1.5437 1.8174
H 0.1069 -0.8664 3.7189

18
N[C@@H](C=O)C(=O)NCC=O conformer 4, 4.0 kJ/mol
N 1.2723 0.9718 1.4758
C 0.7940 1.4626 0.2034
C 1.8812 1.3788 -0.8569
O 3.0274 1.1302 -0.5801
C -0.4186 0.7091 -0.3473
O -0.9507 1.0735 -1.3831
N -0.8046 -0.3468 0.3940
C -1.8039 -1.2553 -0.0808
C -1.2468 -2.6052 -0.4607
O -0.0896 -2.9156 -0.3421
H 2.2767 0.8438 1.4184
H 1.0778 1.6207 2.2222
H 0.4838 2.5127 0.2220
H 1.5459 1.5545 -1.8876
H -0.1845 -0.5911 1.1526
H -2.5903 -1.4156 0.6622
H -2.2760 -0.8104 -0.9588
H -1.9939 -3.3175 -0.8530

## N[C@@H](C=O)C(=O)NCS

conformer,shape,ΔE (kJ/mol)
1,H10-N1-C2-C3 9°; N1-C2-C3-O4 -8°; N1-C2-C5-O6 172°; C2-C5-N7-C8 175°; C5-N7-C8-S9 -75°; hydrogen bond N1-H···O4 2.16 Å; hydrogen bond N7-H···N1 2.17 Å,0.0
2,H10-N1-C2-C3 133°; N1-C2-C3-O4 -9°; N1-C2-C5-O6 177°; C2-C5-N7-C8 -173°; C5-N7-C8-S9 75°; hydrogen bond N1-H···O4 2.16 Å,0.4

17
N[C@@H](C=O)C(=O)NCS conformer 1, 0.0 kJ/mol
N 0.3595 -0.7097 -1.8931
C 0.3242 -1.2290 -0.5444
C 1.6918 -1.7301 -0.1118
O 2.6182 -1.8126 -0.8786
C -0.1200 -0.2085 0.5060
O -0.3244 -0.5512 1.6601
N -0.2208 1.0558 0.0585
C -0.7237 2.0895 0.9184
S -2.5252 2.0462 1.1763
H 1.2566 -0.9383 -2.3072
H -0.3647 -1.1153 -2.4653
H -0.3579 -2.0748 -0.4137
H 1.7780 -1.9998 0.9494
H -0.1511 1.1757 -0.9408
H -0.2379 2.0100 1.8855
H -0.5024 3.0583 0.4814
H -2.5002 0.9337 1.9193

17
N[C@@H](C=O)C(=O)NCS conformer 2, 0.4 kJ/mol
N -1.7641 -0.2447 -1.1162
C -0.6051 0.6190 -1.1362
C -0.9399 1.9868 -0.5636
O -2.0718 2.3190 -0.3161
C 0.5839 0.0852 -0.3354
O 1.6420 0.6945 -0.3103
N 0.3516 -1.0625 0.3266
C 1.3353 -1.5871 1.2313
S 1.4477 -0.7086 2.8210
H -1.8941 -0.7154 -1.9982
H -2.5866 0.3178 -0.9280
H -0.2064 0.8097 -2.1384
H -0.0782 2.6441 -0.3869
H -0.6055 -1.3823 0.3290
H 1.0872 -2.6164 1.4719
H 2.3078 -1.5537 0.7507
H 1.9961 0.3946 2.2988

## N[C@@H](C=O)C(=O)NCc1ccc(Cl)cc1

conformer,shape,ΔE (kJ/mol)
1,H16-N1-C2-C3 12°; N1-C2-C3-O4 -9°; N1-C2-C5-O6 173°; C2-C5-N7-C8 179°; C5-N7-C8-C9 -92°; hydrogen bond N1-H···O4 2.16 Å; hydrogen bond N7-H···N1 2.15 Å,0.0
2,H16-N1-C2-C3 129°; N1-C2-C3-O4 -8°; N1-C2-C5-O6 173°; C2-C5-N7-C8 179°; C5-N7-C8-C9 -92°; hydrogen bond N1-H···O4 2.15 Å; hydrogen bond N7-H···N1 2.15 Å,0.0
3,H16-N1-C2-C3 127°; N1-C2-C3-O4 -7°; N1-C2-C5-O6 174°; C2-C5-N7-C8 177°; C5-N7-C8-C9 -89°; hydrogen bond N1-H···O4 2.15 Å; hydrogen bond N7-H···N1 2.14 Å,0.2
4,H16-N1-C2-C3 12°; N1-C2-C3-O4 -9°; N1-C2-C5-O6 176°; C2-C5-N7-C8 -175°; C5-N7-C8-C9 89°; hydrogen bond N1-H···O4 2.15 Å; hydrogen bond N7-H···N1 2.15 Å,0.3
5,H16-N1-C2-C3 9°; N1-C2-C3-O4 -8°; N1-C2-C5-O6 177°; C2-C5-N7-C8 -177°; C5-N7-C8-C9 94°; hydrogen bond N1-H···O4 2.15 Å; hydrogen bond N7-H···N1 2.15 Å,0.4